## Tree of single atoms of H, Na and O, Na2H8O2, computed

Start (Å):
O (0.11, -0.10, 0.09); H (0.02, 1.57, 0.05); Na (0.12, 3.30, 0.01); H (-0.11, 5.01, 0.13); H (0.01, 6.73, 0.04); H (-0.03, 8.34, -0.05); Na (-3.52, 3.58, -0.09); H (-1.68, 2.81, 0.00); H (1.83, 2.97, 0.04); O (3.50, 3.58, 0.01); H (-2.41, 6.58, 0.06); H (2.43, 6.57, 0.05)

Relaxed: Na2H4O2 and 2 H2 (hydrogen)
Energy released: 2252 kJ/mol, ±2%

Relaxed positions (Å):
O 0.71 1.22 -0.07
H 0.95 0.31 0.08
Na -0.31 3.06 0.01
H 0.05 5.90 0.24
H -0.12 8.76 -0.04
H -0.14 9.50 -0.13
Na -4.21 3.50 -0.11
H -2.33 3.72 -0.02
H 1.69 2.33 0.17
O 1.95 3.33 0.31
H -0.68 5.82 0.16
H 2.71 3.49 -0.26

Heated to 2200 K, 1.5 ps at each temperature: Na2H2O, H2O and 2 H2